Tautomers (computed, gas phase, 298.15 K, ±0.011 to 0.03 eV):

tautomer A,tautomer B,ΔH (A to B) (eV),ΔG (A to B) (eV)
COC(=O)c1nc2ccc(C#N)cc2[nH]1,COC(=O)c1nc2cc(C#N)ccc2[nH]1,-0.006,-0.012
COC(=O)c1nc2ccc(C#N)cc2[nH]1,COC(O)=C1N=c2ccc(C#N)cc2=N1,1.179,1.201
COC(=O)c1nc2ccc(C#N)cc2[nH]1,COC(=O)C1N=c2ccc(C#N)cc2=N1,1.606,1.590
Brc1nc[nH]n1,Brc1nnc[nH]1,0.261,0.255
Brc1nc[nH]n1,Brc1ncn[nH]1,-0.002,-0.003
CCC1CCC(=O)C(C(C)C)C1,CCC1CCC(O)=C(C(C)C)C1,0.390,0.382
CCC1CCC(=O)C(C(C)C)C1,CCC1CC=C(O)C(C(C)C)C1,0.429,0.428
CC(=O)Nc1cccc(C(C)=O)c1,C=C(O)c1cccc(N=C(C)O)c1,1.006,1.045
CC(=O)Nc1cccc(C(C)=O)c1,C=C(O)c1cccc(NC(C)=O)c1,0.547,0.562
CC(=O)Nc1cccc(C(C)=O)c1,CC(=O)c1cccc(N=C(C)O)c1,0.440,0.464
CC(=O)Nc1cccc(C(C)=O)c1,C=C(O)Nc1cccc(C(=C)O)c1,1.605,1.642
C=CCCCC(Cl)C(=O)OC,C=CCCCC(Cl)=C(O)OC,1.064,1.050
COC(=O)C[Si](C)(C)c1cc(C#N)c[nH]1,COC(O)=C[Si](C)(C)c1cc(C#N)c[nH]1,1.204,1.189
CC=C=CS,CC=CC=S,-0.730,-0.692
CC(C)(C[N+](=O)[O-])S(C)(=O)=O,CC(C)(C=[N+]([O-])O)S(C)(=O)=O,0.449,0.447
CC#CCC(C)OC(=O)CCOC,CC#CCC(C)OC(O)=CCOC,1.016,1.060
CCCC(=O)OC(=O)Cc1ccncc1,CCCC(=O)OC(O)=Cc1ccncc1,0.582,0.599
CCCC(=O)OC(=O)Cc1ccncc1,CCC=C(O)OC(=O)Cc1ccncc1,0.783,0.786
CCCC(=O)OC(=O)Cc1ccncc1,CCC=C(O)OC(=O)C=C1C=CNC=C1,1.222,1.226
CCCC(=O)OC(=O)Cc1ccncc1,CCCC(=O)OC(=O)C=C1C=CNC=C1,0.478,0.483
CSC1CC(CN)OC1=O,CSC1=C(O)OC(CN)C1,0.905,0.889